Geometry (calculated, isolated molecules, Å, at the energy minimum):

25
C10H9NO4S
O 0.7241 -0.6867 1.9128
C 1.8888 2.7448 -0.5489
C 0.0917 -1.6802 -0.1227
H -0.3475 -0.2614 3.6417
C -1.1291 -0.8617 -2.0447
N -1.7078 -2.0270 -1.5719
H 1.3683 0.2378 3.5841
H 0.0902 3.8633 -0.1406
C -0.3150 -0.8987 1.1080
H 0.1294 1.1474 2.6714
H -2.5778 -2.3831 -1.9339
C 0.6096 0.6879 -1.0386
H -1.2710 1.6693 -0.6576
H 0.9966 -2.2463 0.0757
S 2.2671 1.1448 -1.0173
C 0.4400 0.1695 3.0303
H 0.9471 -1.1581 -2.0291
C -0.1951 1.7401 -0.6974
O -1.3648 -3.6363 0.0360
C 0.2214 -0.7223 -1.3374
O -1.5948 -0.1469 -2.8893
H 2.6739 3.4677 -0.4084
C -1.0578 -2.6059 -0.5004
C 0.5411 2.9229 -0.4167
O -1.4287 -0.4811 1.2947

Structure: COC(=O)[C@H]1C(=O)NC(=O)[C@H]1c1cccs1

25
C10H9NO4S
H -0.3293 -1.7133 3.4689
H -0.6123 4.2205 1.3058
C 0.2347 -2.0678 -3.1954
H 2.3343 -2.7179 -3.3009
C -0.5962 -1.5177 -2.1807
H -0.4923 4.0436 -0.4553
C 0.1966 0.0380 2.4378
N -0.2554 -1.2582 2.5730
H 0.9204 4.6166 0.4786
C 0.0510 3.9708 0.4824
H -0.0917 -2.2701 -4.2031
H -1.6343 -1.2543 -2.3180
O -1.0058 -3.0102 1.2882
O 0.5642 2.6413 0.6544
C 1.5020 -2.3101 -2.7532
C -0.5137 -0.8256 0.2822
S 1.6910 -1.8782 -1.1073
C -0.6304 -1.8750 1.3885
C 0.0546 -1.3532 -0.9910
C -0.3629 1.6877 0.6563
O -1.5397 1.8711 0.4784
H -1.5359 -0.4910 0.0863
O 0.5066 0.7724 3.3370
H 1.2981 0.3474 0.6504
C 0.2462 0.3332 0.9367

Structure: COC(=O)[C@H]1C(=O)NC(=O)[C@@H]1c1cccs1